Geometry (computed, gas phase, Å, at the energy minimum):

NCCOCOCB(O)O, C4H12BNO4:

22
C4H12BNO4
H -0.863 -2.064 -0.572
O -0.520 -0.327 -1.465
H 0.862 -1.571 -0.585
H -2.236 -1.207 1.121
H 3.150 -0.429 -2.634
B -1.531 0.193 2.693
C 1.778 0.605 -1.524
C -1.581 -0.331 1.205
C 0.280 0.844 -1.509
C -0.165 -1.232 -0.464
H 2.108 0.243 -0.550
O -2.675 0.632 3.280
N 2.146 -0.383 -2.531
H 2.242 1.589 -1.668
H -1.985 0.424 0.526
H -2.528 0.917 4.184
H -0.024 1.349 -2.426
H 1.765 -0.128 -3.433
O -0.358 0.204 3.378
H 0.342 -0.143 2.815
O -0.249 -0.685 0.825
H 0.042 1.500 -0.666

Rotational constants (GHz): 3.062, 0.531, 0.510

C=C[C@H](S/C=C/C(F)(F)F)C(C)(C)C, C10H15F3S:

29
C10H15F3S
H 1.032 0.888 -2.756
H 0.103 -0.614 -2.812
C -0.115 0.433 -0.204
H 0.898 1.909 1.866
H 2.012 0.689 -0.719
H -0.480 0.822 -3.652
H -1.295 2.825 -2.381
C -2.198 0.396 -1.618
H -2.691 0.836 -2.485
F 1.483 -1.978 3.947
H 0.974 -0.846 1.925
H -1.380 2.796 -0.618
C 0.905 -3.069 3.435
H 2.635 1.997 1.239
S -0.088 -1.405 -0.175
C -0.810 2.447 -1.481
H -0.152 -3.701 1.639
C 0.467 -1.675 1.448
C -0.765 0.919 -1.523
F 1.830 -4.042 3.432
H 0.189 2.877 -1.422
C 1.268 0.946 0.027
H -0.760 0.750 0.618
H -2.770 0.668 -0.729
C 0.344 -2.846 2.076
C 1.620 1.653 1.101
F -0.046 -3.455 4.300
H -2.233 -0.687 -1.723
C 0.025 0.472 -2.752

Rotational constants (GHz): 1.275, 0.250, 0.232

C=C[C@H](S/C=C\C(F)(F)F)C(C)(C)C, C10H15F3S:

29
C10H15F3S
H 0.526 -2.519 0.362
F 2.832 1.641 -4.296
H -0.418 1.870 -1.502
C 0.067 -0.790 1.611
C -1.742 0.103 0.039
C -0.842 -0.484 2.801
H -0.750 0.560 3.107
F 1.261 0.443 -5.141
H -0.089 1.192 0.804
C -2.581 1.137 0.085
S 0.765 -0.145 -0.989
H -1.142 -2.476 0.940
H -0.561 -1.110 3.648
H 1.749 -1.155 2.907
H -2.082 -0.849 -0.353
H -2.264 2.101 0.463
C 0.792 1.588 -3.160
C -0.110 -2.253 1.206
C 0.333 1.235 -1.955
H 0.162 -2.896 2.044
C -0.313 0.178 0.463
H -1.888 -0.676 2.566
F 2.285 -0.225 -3.367
C 1.516 -0.548 2.032
H 0.414 2.485 -3.629
H 1.675 0.499 2.295
H 2.220 -0.808 1.243
H -3.606 1.046 -0.245
C 1.792 0.855 -3.979

Rotational constants (GHz): 1.203, 0.282, 0.254

CN(C)[C@@H]1CC[C@H](Br)CC1, C8H16BrN:

26
C8H16BrN
H -1.273 -2.017 1.327
H -2.283 -1.065 2.425
C -0.001 1.614 -1.701
H -1.637 0.518 -0.853
C 1.521 -0.377 -1.468
Br -0.613 -0.639 -3.364
H 0.781 2.300 -1.358
N -0.660 0.001 1.686
H 2.347 0.250 -1.115
C 0.068 0.334 0.460
C -1.684 -1.015 1.515
H 0.972 0.415 2.919
H -2.346 -0.756 0.693
H 0.881 0.998 0.779
H 1.960 -1.219 -2.003
C 0.706 0.479 -2.421
C 0.229 -0.367 2.771
H -0.077 -1.532 -0.621
H -0.631 2.165 -2.397
H 1.324 0.857 -3.231
C -0.808 1.132 -0.499
C 0.704 -0.854 -0.272
H 0.754 -1.319 2.604
H -1.233 1.982 0.034
H -0.349 -0.466 3.689
H 1.348 -1.419 0.403

Rotational constants (GHz): 1.882, 0.486, 0.465

C=C/C=C(/OC(C)=O)C(=O)C(=C)C, C10H12O3:

25
C10H12O3
O 2.049 -0.524 -0.887
H 0.346 0.088 -3.297
H -2.388 -1.968 0.765
C -0.626 -1.101 1.706
C -1.851 -1.875 1.697
H -1.407 0.137 -3.321
H -0.580 2.125 0.178
H 4.052 0.934 -0.154
H -0.104 -1.016 2.652
H -0.484 1.644 -3.500
H 3.331 1.209 1.460
C 2.064 0.230 0.047
H -1.763 -2.401 3.742
C -2.303 -2.473 2.807
H -0.557 2.961 -1.471
O 1.038 0.331 0.935
C -0.533 0.855 -1.514
C -0.086 -0.448 0.666
H -3.217 -3.048 2.801
C -0.520 0.679 -2.999
C 3.151 1.197 0.389
O -1.237 -1.366 -1.174
C -0.649 -0.405 -0.720
C -0.550 2.043 -0.900
H 2.826 2.193 0.091

Rotational constants (GHz): 1.041, 0.624, 0.466

C=C/C=C(\OC(C)=O)C(=O)C(=C)C, C10H12O3:

25
C10H12O3
H -0.585 0.386 2.244
H 0.732 -3.749 1.619
O -2.111 1.125 -0.778
C 1.015 1.433 1.343
H -3.020 1.092 -3.194
H -0.796 -2.800 -0.870
H 0.484 1.385 3.379
C -0.179 -2.721 0.015
C 2.149 2.403 1.468
H 2.327 2.652 2.511
H 3.063 1.991 1.040
C -2.095 0.532 -3.116
C 0.304 -1.403 0.374
O -0.614 -0.380 -1.533
H -2.223 -0.479 -3.495
H 1.923 3.313 0.915
H 0.923 -1.310 1.255
C 0.649 1.051 -0.049
O 0.848 1.816 -0.975
C 0.053 -0.287 -0.328
C -1.652 0.498 -1.690
C 0.113 -3.812 0.735
H -0.261 -4.785 0.456
C 0.270 1.032 2.379
H -1.317 1.015 -3.704

Rotational constants (GHz): 0.814, 0.710, 0.440